Electron affinities of radicals, calculated (isolated molecules, 298.15 K, ±0.02 eV):

radical: anion | electron affinity (eV)
CC1(c2ccc([NH])cc2)OCCO1: CC1(c2ccc([NH-])cc2)OCCO1 | 1.780